Calculated conformers (isolated molecules, atoms numbered as in the SMILES, hydrogens last, ±0.1 kcal/mol)

CO[C@H]1CCC[C@@H]1[Si](C)(C)C:

conformer	shape	ΔE (kcal/mol)
1	C1-O2-C3-C4 170°; C6-C7-Si8-C9 174°	0.00
2	C1-O2-C3-C4 80°; C6-C7-Si8-C9 58°	0.15
3	C1-O2-C3-C4 68°; C6-C7-Si8-C9 44°	0.84
4	C1-O2-C3-C4 167°; C6-C7-Si8-C9 63°	1.39
5	C1-O2-C3-C4 -66°; C6-C7-Si8-C9 180°	3.10

CC(=O)c1ccc2cc(C=O)oc2c1:

conformer	shape	ΔE (kcal/mol)
1	C1-C2-C4-C5 -180°; C8-C9-C10-O11 0°	0.00
2	C1-C2-C4-C5 -1°; C8-C9-C10-O11 0°	0.03
3	C1-C2-C4-C5 -1°; C8-C9-C10-O11 180°	0.71

C=C[C@H](CC(=O)O)O/C=C\[Si](C)(C)C:

conformer	shape	ΔE (kcal/mol)
1	C1-C2-C3-C4 -110°; C2-C3-C4-C5 72°; C3-C4-C5-O6 27°; C4-C5-O7-H21 -177°; C2-C3-O8-C9 -68°	0.00
2	C1-C2-C3-C4 120°; C2-C3-C4-C5 69°; C3-C4-C5-O6 13°; C4-C5-O7-H21 -178°; C2-C3-O8-C9 -158°	0.19
3	C1-C2-C3-C4 -115°; C2-C3-C4-C5 61°; C3-C4-C5-O6 -126°; C4-C5-O7-H21 180°; C2-C3-O8-C9 -70°	0.62
4	C1-C2-C3-C4 -6°; C2-C3-C4-C5 174°; C3-C4-C5-O6 -24°; C4-C5-O7-H21 178°; C2-C3-O8-C9 -104°	0.78
5	C1-C2-C3-C4 -112°; C2-C3-C4-C5 169°; C3-C4-C5-O6 -39°; C4-C5-O7-H21 178°; C2-C3-O8-C9 -152°	0.79

CN(C/C=C/[C@H]1CN[C@H]2[C@H]1C[C@H]2C(C)(C)C)c1cnccc1N:

conformer	shape	ΔE (kcal/mol)
1	C1-N2-C3-C4 -171°; N2-C3-C4-C5 22°; C4-C5-C6-C7 -4°; C11-C12-C13-C14 51°; C1-N2-C17-C18 -105°	0.00
2	C1-N2-C3-C4 -176°; N2-C3-C4-C5 -119°; C4-C5-C6-C7 170°; C11-C12-C13-C14 171°; C1-N2-C17-C18 -87°	1.29
3	C1-N2-C3-C4 -74°; N2-C3-C4-C5 -116°; C4-C5-C6-C7 -12°; C11-C12-C13-C14 -71°; C1-N2-C17-C18 -22°	2.41
4	C1-N2-C3-C4 -82°; N2-C3-C4-C5 -9°; C4-C5-C6-C7 -18°; C11-C12-C13-C14 -72°; C1-N2-C17-C18 -19°	2.84
5	C1-N2-C3-C4 -78°; N2-C3-C4-C5 -115°; C4-C5-C6-C7 -160°; C11-C12-C13-C14 50°; C1-N2-C17-C18 -20°	3.19

CN(C/C=C/[C@H]1CN[C@@H]2[C@H]1C[C@H]2C(C)(C)C)c1cnccc1N:

conformer	shape	ΔE (kcal/mol)
1	C1-N2-C3-C4 -80°; N2-C3-C4-C5 -8°; C4-C5-C6-C7 124°; C11-C12-C13-C14 -68°; C1-N2-C17-C18 -19°	0.00
2	C1-N2-C3-C4 -85°; N2-C3-C4-C5 -5°; C4-C5-C6-C7 5°; C11-C12-C13-C14 -66°; C1-N2-C17-C18 -18°	0.24
3	C1-N2-C3-C4 -80°; N2-C3-C4-C5 -11°; C4-C5-C6-C7 -138°; C11-C12-C13-C14 54°; C1-N2-C17-C18 -19°	1.11
4	C1-N2-C3-C4 -176°; N2-C3-C4-C5 114°; C4-C5-C6-C7 6°; C11-C12-C13-C14 54°; C1-N2-C17-C18 -60°	1.40
5	C1-N2-C3-C4 -173°; N2-C3-C4-C5 111°; C4-C5-C6-C7 3°; C11-C12-C13-C14 53°; C1-N2-C17-C18 -97°	1.44

CN(C/C=C/[C@H]1CN[C@@H]2[C@@H]1C[C@H]2C(C)(C)C)c1cnccc1N:

conformer	shape	ΔE (kcal/mol)
1	C1-N2-C3-C4 -76°; N2-C3-C4-C5 -101°; C4-C5-C6-C7 -125°; C11-C12-C13-C14 53°; C1-N2-C17-C18 28°	0.00
2	C1-N2-C3-C4 -173°; N2-C3-C4-C5 -106°; C4-C5-C6-C7 129°; C11-C12-C13-C14 175°; C1-N2-C17-C18 -50°	0.34
3	C1-N2-C3-C4 -68°; N2-C3-C4-C5 124°; C4-C5-C6-C7 -121°; C11-C12-C13-C14 55°; C1-N2-C17-C18 -23°	0.83
4	C1-N2-C3-C4 -82°; N2-C3-C4-C5 -120°; C4-C5-C6-C7 121°; C11-C12-C13-C14 -63°; C1-N2-C17-C18 -19°	1.06
5	C1-N2-C3-C4 -71°; N2-C3-C4-C5 122°; C4-C5-C6-C7 12°; C11-C12-C13-C14 -66°; C1-N2-C17-C18 -103°	1.71